Bond dissociation enthalpies (calculated, gas phase, 298.15 K, ±0.5 kcal/mol)

Cc1cocc1C(N)=O

| bond | radicals formed | bond dissociation enthalpy (kcal/mol) |
| --- | --- | --- |
| C-H | Cc1[c]occ1C(N)=O + [H] (hydrogen atom) | 120.4 |
| C-H | Cc1co[c]c1C(N)=O + [H] (hydrogen atom) | 118.5 |
| C-C | [CH3] (methyl radical) + NC(=O)c1[c]coc1 | 110.3 |
| N-H | Cc1cocc1C([NH])=O + [H] (hydrogen atom) | 109.9 |
| C-C | Cc1[c]coc1 + N[C]=O | 107.9 |
| C-N | Cc1cocc1[C]=O + [NH2] (amino radical) | 97.1 |
| C-H | [CH2]c1cocc1C(N)=O + [H] (hydrogen atom) | 91.5 |

Cc1cocc1C1CC1

| bond | radicals formed | bond dissociation enthalpy (kcal/mol) |
| --- | --- | --- |
| C-H | Cc1co[c]c1C1CC1 + [H] (hydrogen atom) | 119.4 |
| C-H | Cc1[c]occ1C1CC1 + [H] (hydrogen atom) | 119.4 |
| C-C | Cc1[c]coc1 + [CH]1CC1 | 119.2 |
| C-C | [CH3] (methyl radical) + [c]1cocc1C1CC1 | 110.2 |
| C-H | Cc1cocc1C1[CH]C1 + [H] (hydrogen atom) | 108.9 |
| C-H | Cc1cocc1[C]1CC1 + [H] (hydrogen atom) | 98.4 |
| C-H | [CH2]c1cocc1C1CC1 + [H] (hydrogen atom) | 90.4 |

Cc1cocc1CO

| bond | radicals formed | bond dissociation enthalpy (kcal/mol) |
| --- | --- | --- |
| C-H | Cc1[c]occ1CO + [H] (hydrogen atom) | 119.7 |
| C-H | Cc1co[c]c1CO + [H] (hydrogen atom) | 119.4 |
| C-C | [CH3] (methyl radical) + OCc1[c]coc1 | 111.5 |
| C-C | Cc1[c]coc1 + [CH2]O | 106.7 |
| O-H | Cc1cocc1C[O] + [H] (hydrogen atom) | 106.3 |
| C-H | [CH2]c1cocc1CO + [H] (hydrogen atom) | 90.8 |
| C-H | Cc1cocc1[CH]O + [H] (hydrogen atom) | 85.7 |
| C-O | [CH2]c1cocc1C + [OH] (hydroxyl radical) | 82.3 |

Cc1cocc1N

| bond | radicals formed | bond dissociation enthalpy (kcal/mol) |
| --- | --- | --- |
| C-H | Cc1co[c]c1N + [H] (hydrogen atom) | 120.1 |
| C-H | Cc1[c]occ1N + [H] (hydrogen atom) | 119.3 |
| C-C | [CH3] (methyl radical) + Nc1[c]coc1 | 111.0 |
| C-N | Cc1[c]coc1 + [NH2] (amino radical) | 107.0 |
| C-H | [CH2]c1cocc1N + [H] (hydrogen atom) | 90.3 |
| N-H | Cc1cocc1[NH] + [H] (hydrogen atom) | 86.3 |

Cc1cocc1N(C)C

| bond | radicals formed | bond dissociation enthalpy (kcal/mol) |
| --- | --- | --- |
| C-H | Cc1[c]occ1N(C)C + [H] (hydrogen atom) | 119.1 |
| C-H | Cc1co[c]c1N(C)C + [H] (hydrogen atom) | 118.9 |
| C-C | [CH3] (methyl radical) + CN(C)c1[c]coc1 | 109.5 |
| C-N | Cc1[c]coc1 + C[N]C | 99.5 |
| C-H | [CH2]N(C)c1cocc1C + [H] (hydrogen atom) | 92.6 |
| C-H | [CH2]c1cocc1N(C)C + [H] (hydrogen atom) | 90.4 |
| C-N | C[N]c1cocc1C + [CH3] (methyl radical) | 67.0 |

Clc1ccoc1

| bond | radicals formed | bond dissociation enthalpy (kcal/mol) |
| --- | --- | --- |
| C-H | Clc1[c]occ1 + [H] (hydrogen atom) | 121.7 |
| C-H | Clc1[c]coc1 + [H] (hydrogen atom) | 121.4 |
| C-H | Clc1c[c]oc1 + [H] (hydrogen atom) | 120.0 |
| C-Cl | [Cl] (chlorine atom) + [c]1ccoc1 | 100.6 |

Clc1cocc1Cl

| bond | radicals formed | bond dissociation enthalpy (kcal/mol) |
| --- | --- | --- |
| C-H | Clc1[c]occ1Cl + [H] (hydrogen atom) | 121.6 |
| C-Cl | [Cl] (chlorine atom) + Clc1[c]coc1 | 101.2 |

FC(F)(F)c1ccoc1

| bond | radicals formed | bond dissociation enthalpy (kcal/mol) |
| --- | --- | --- |
| C-H | FC(F)(F)c1[c]occ1 + [H] (hydrogen atom) | 120.3 |
| C-H | FC(F)(F)c1[c]coc1 + [H] (hydrogen atom) | 120.3 |
| C-F | [F] (fluorine atom) + F[C](F)c1ccoc1 | 120.1 |
| C-H | FC(F)(F)c1c[c]oc1 + [H] (hydrogen atom) | 119.7 |
| C-C | F[C](F)F + [c]1ccoc1 | 116.1 |